## Enthalpies of isomers (calculated, gas phase, 298.15 K)

### C11H15NOS (±1 kJ/mol)

| isomer | enthalpy above the lowest of these (kJ/mol) |
| --- | --- |
| O[C@H](c1cncs1)[C@H]1CC[C@H]2C[C@@H]2C1 | 123 |
| O[C@H](c1cncs1)[C@@H]1CC[C@H]2C[C@@H]2C1 | 121 |
| O[C@H](c1cncs1)[C@@H]1CC[C@H]2C[C@H]2C1 | 0 |

### C10H9F3S2 (±3 kJ/mol)

| isomer | enthalpy above the lowest of these (kJ/mol) |
| --- | --- |
| C=C[C@H](S/C=C/C(F)(F)F)c1cccs1 | 145 |
| CSCC(=S)c1ccc(C(F)(F)F)cc1 | 46 |
| FC(F)(F)c1ccc([C@H]2CSCS2)cc1 | 0 |

### C7H8FNS (±0.8 kJ/mol)

| isomer | enthalpy above the lowest of these (kJ/mol) |
| --- | --- |
| C=C[C@H](CF)S/C=C/C#N | 1 |
| C=C[C@H](CF)S/C=C\C#N | 0 |

### C4H13BN2O2 (±1.7 kJ/mol)

| isomer | enthalpy above the lowest of these (kJ/mol) |
| --- | --- |
| CN(C)[C@H](N)CB(O)O | 21 |
| NCC(CN)CB(O)O | 0 |